Electron affinities of radicals (calculated, gas phase, 298.15 K, from a machine-learned potential, ±2 kJ/mol):

radical                       anion                          electron affinity (kJ/mol)
CCc1cc([NH])oc1C(C)(C)C       CCc1cc([NH-])oc1C(C)(C)C       114.2
CCc1coc([S])c1                CCc1coc([S-])c1                206.6
[CH2]S(=O)(=O)c1cc(CC)c(F)o1  [CH2-]S(=O)(=O)c1cc(CC)c(F)o1  244.8